Geometry and vibrations, computed (isolated molecules, Å, at the energy minimum):

**C[C@@]12C[C@@H]1CC[C@@]2(CO)S(C)(=O)=O, C9H16O3S**

Vibrational wavenumbers, cm⁻¹: 71, 120, 146, 154, 191, 215, 218, 240, 258, 289, 295, 314, 326, 344, 404, 432, 474, 481, 518, 522, 573, 617, 657, 772, 782, 823, 836, 869, 905, 955, 964, 967, 970, 1005, 1017, 1032, 1057, 1083, 1102, 1109, 1126, 1128, 1156, 1173, 1209, 1240, 1264, 1297, 1305, 1334, 1344, 1350, 1354, 1388, 1406, 1436, 1453, 1458, 1463, 1494, 1497, 1504, 1507, 1515, 1524, 3031, 3044, 3056, 3063, 3080, 3095, 3104, 3116, 3125, 3129, 3140, 3166, 3174, 3184, 3229, 3770
Zero-point energy: 155.2 kcal/mol
Entropy at 298.15 K (vibrations below 60 cm^-1 counted as 60): 461.3 J/(mol K)
Rotational constants (GHz): 0.986, 0.712, 0.638

29
C[C@@]12C[C@@H]1CC[C@@]2(CO)S(C)(=O)=O C9H16O3S
H 2.353 -1.205 -1.872
H 0.370 0.740 2.487
C 0.882 2.409 -0.093
C 1.182 -1.739 -0.431
H -2.600 0.345 -1.642
C -0.095 -0.226 2.305
S 1.702 0.846 -0.169
C -0.472 -0.134 -1.547
H 1.673 3.128 0.110
H 0.160 2.399 0.720
H -0.954 -0.325 2.968
H 0.457 -2.539 -0.286
C -1.724 0.608 -1.049
O 2.407 0.664 1.068
C -0.557 -0.392 0.879
H -2.233 -1.658 1.552
C -1.767 -1.272 0.658
H -1.600 1.688 -1.123
H 1.927 -1.808 0.366
H -2.455 0.809 1.071
C -1.862 0.203 0.400
C 0.409 -0.411 -0.309
H -1.800 -1.940 -0.191
H -0.734 -1.095 -1.986
O 1.757 -1.944 -1.701
H 0.071 0.407 -2.318
H 0.634 -0.989 2.576
H 0.411 2.621 -1.047
O 2.456 0.809 -1.399

**C[C@@]12C[C@@H]1CC[C@]2(CO)S(C)(=O)=O, C9H16O3S**

Vibrational wavenumbers, cm⁻¹: 52, 108, 147, 170, 203, 208, 230, 233, 262, 280, 298, 309, 334, 363, 406, 414, 446, 477, 524, 528, 558, 619, 680, 779, 793, 823, 834, 870, 905, 951, 959, 966, 971, 993, 1014, 1039, 1060, 1082, 1094, 1107, 1136, 1144, 1148, 1164, 1224, 1242, 1273, 1297, 1309, 1338, 1344, 1350, 1354, 1392, 1401, 1431, 1454, 1461, 1465, 1491, 1496, 1500, 1516, 1516, 1521, 3038, 3043, 3053, 3067, 3082, 3096, 3100, 3112, 3131, 3141, 3148, 3168, 3180, 3192, 3228, 3759
Zero-point energy: 155.2 kcal/mol
Entropy at 298.15 K (vibrations below 60 cm^-1 counted as 60): 462.5 J/(mol K)
Rotational constants (GHz): 0.991, 0.713, 0.615

29
C[C@@]12C[C@@H]1CC[C@]2(CO)S(C)(=O)=O C9H16O3S
C -0.317 -0.455 -0.088
H -1.553 1.904 1.226
H 1.798 0.383 2.368
H -1.804 -2.480 -0.837
H -1.324 0.625 2.418
H 2.940 -1.145 0.379
H -0.765 -1.643 1.634
H 0.735 -2.203 -0.839
C 1.402 1.404 0.427
C 0.958 -1.182 -0.546
H 1.406 -0.682 -1.403
H 1.524 2.382 0.868
H -0.259 2.024 2.427
H 1.786 1.316 -0.579
O -1.648 -1.003 -2.270
O -1.441 -2.663 0.037
H 0.540 0.681 -2.847
H 1.697 -1.920 1.354
C -1.247 -1.427 0.680
H -2.198 -0.929 0.887
S -1.315 0.144 -1.459
C -0.314 1.215 -2.444
C 0.162 0.651 0.850
C -0.805 1.339 1.779
O -2.382 0.945 -0.927
H -0.976 1.521 -3.251
C 1.526 0.215 1.336
H -0.017 2.075 -1.852
C 1.892 -1.093 0.671